## Bonds broken and formed (calculated, gas phase, 298.15 K, bond dissociation enthalpies in kcal/mol, ±0.5 kcal/mol)

Sc1cc(Cl)no1 + ammonia (N) -> Nc1cc(Cl)no1 + hydrogen sulfide (S): ΔH -3.9 kcal/mol
  broken: C-S in Sc1cc(Cl)no1 93.2, N-H in ammonia (N) 107.2
  formed: C-N in Nc1cc(Cl)no1 113.4, S-H in hydrogen sulfide (S) 90.9

c1ccc(Cc2cc(C3CC3)no2)cc1 + ammonia (N) -> Nc1cc(Cc2ccccc2)on1 + cyclopropane (C1CC1): ΔH 7.0 kcal/mol
  broken: C-C in c1ccc(Cc2cc(C3CC3)no2)cc1 118.1, N-H in ammonia (N) 107.2
  formed: C-N in Nc1cc(Cc2ccccc2)on1 109.6, C-H in cyclopropane (C1CC1) 108.7

BrC1CCCN1 + bromine (BrBr) -> hydrogen bromide (Br) + BrC1CCCN1Br: ΔH 9.5 kcal/mol
  broken: H-N in BrC1CCCN1 96.9, Br-Br in bromine (BrBr) 46.0
  formed: H-Br in hydrogen bromide (Br) 87.2, N-Br in BrC1CCCN1Br 46.2